Computed conformers of NN[C@]12CCC[C@H]1CCS[C@@H]2S(N)(=O)=O (isolated molecules, atoms numbered as in the SMILES, hydrogens last, machine-learned potential, ±0.4 kJ/mol):

conformer: shape, energy above the lowest (kJ/mol)
- 1: H16-N1-N2-C3 143°; N1-N2-C3-C4 -67°; S10-C11-S12-N13 48°; C11-S12-N13-H31 -53°; N2 on C3 equatorial; C4 on C3 axial; C6 on C7 equatorial; S12 on C11 axial; hydrogen bond N1-H···O14 2.09 Å, 0.0
- 2: H16-N1-N2-C3 143°; N1-N2-C3-C4 -67°; S10-C11-S12-N13 53°; C11-S12-N13-H31 146°; N2 on C3 equatorial; C4 on C3 axial; C6 on C7 equatorial; S12 on C11 axial; hydrogen bond N1-H···O14 2.10 Å, 2.6
- 3: H16-N1-N2-C3 -89°; N1-N2-C3-C4 -55°; S10-C11-S12-N13 49°; C11-S12-N13-H31 -87°; N2 on C3 equatorial; C4 on C3 axial; C6 on C7 equatorial; S12 on C11 axial; hydrogen bond N1-H···O14 2.12 Å, 24.1
- 4: H16-N1-N2-C3 85°; N1-N2-C3-C4 -63°; S10-C11-S12-N13 149°; C11-S12-N13-H31 98°; N2 on C3 equatorial; C4 on C3 axial; C6 on C7 equatorial; S12 on C11 axial, 27.1
- 5: H16-N1-N2-C3 -2°; N1-N2-C3-C4 -53°; S10-C11-S12-N13 -50°; C11-S12-N13-H31 -88°; hydrogen bond N1-H···O15 2.08 Å, 32.7